## Calculated enthalpies of isomers (isolated molecules, 298.15 K)

### C9H13BO3 (±0.6 kcal/mol)

isomer	enthalpy above the lowest of these (kcal/mol)
Cc1ccc([C@@H](O)CB(O)O)cc1	0.0
OB(O)C[C@@H](O)Cc1ccccc1	0.0
CC(C)c1cc(O)ccc1B(O)O	0.7
Cc1ccc(C[C@@H](O)B(O)O)cc1	3.1
COC[C@@H](B(O)O)c1ccccc1	15.9
C=C/C=C(\B(O)O)C(=O)C1CCC1	41.2
C=C[C@@H](C#CC)OC/C=C/B(O)O	83.7
C#CC/C=C/CO[C@@H](C=C)B(O)O	85.8

### C20H26FNO2 (±0.3 kcal/mol)

isomer	enthalpy above the lowest of these (kcal/mol)
CC(C)(C)c1occ2cccc(O[C@@]34CCN[C@@H]3CCC[C@H]4F)c12	0.0
CC(C)(C)c1occ2cccc(O[C@@]34CCN[C@@H]3CCC[C@@H]4F)c12	0.6
CC(C)(C)c1occ2cccc(O[C@@]34CCN[C@H]3CCC[C@@H]4F)c12	1.9
CC(C)(C)c1occ2cccc(O[C@@]34CCN[C@H]3CCC[C@H]4F)c12	3.3

### C5H8N2 (±0.3 kcal/mol)

isomer	enthalpy above the lowest of these (kcal/mol)
CCc1ncc[nH]1	0.0
NCc1cc[nH]c1	10.9
NCn1cccc1	11.9
C/C=N/CCC#N	17.8
NN1C=CC=CC1	47.2
CC#C/C=N\CN	54.0
C=CCC(C)=[N+]=[N-]	55.6
CC#C[C@@H]1C[N@@]1N	88.0

### C6H9Br (±0.17 kcal/mol)

isomer	enthalpy above the lowest of these (kcal/mol)
C=CC/C=C/CBr	0.0
C=CC/C=C\CBr	1.2